Calculated electron affinities of radicals (isolated molecules, 298.15 K, from a machine-learned potential, ±0.02 eV)

{"radical": "CC1CCN(C[O])C1", "anion": "CC1CCN(C[O-])C1", "electron_affinity_ev": 2.079}
{"radical": "[CH2]C(=O)SCC(N)=O", "anion": "[CH2-]C(=O)SCC(N)=O", "electron_affinity_ev": 2.687}
{"radical": "CC(=O)S[CH]C(N)=O", "anion": "CC(=O)S[CH-]C(N)=O", "electron_affinity_ev": 2.075}
{"radical": "CC(=O)SCC([NH])=O", "anion": "CC(=O)SCC([NH-])=O", "electron_affinity_ev": 3.220}